Bonds broken and formed, calculated (isolated molecules, 298.15 K, bond dissociation enthalpies in kcal/mol, ±0.5 kcal/mol)

C=Cc1ccc(N)[nH]1 + methane, C -> propene, C=CC + Nc1ccc[nH]1: ΔH 9.4 kcal/mol
  broken: C-C in C=Cc1ccc(N)[nH]1 125.3, C-H in methane, C 104.7
  formed: C-C in propene, C=CC 101.1, C-H in Nc1ccc[nH]1 119.5

CSc1ccc(N)[nH]1 + hydrogen, [H][H] -> methane, C + Nc1ccc(S)[nH]1: ΔH -13.8 kcal/mol
  broken: C-S in CSc1ccc(N)[nH]1 53.9, H-H in hydrogen, [H][H] 104.1
  formed: C-H in methane, C 104.7, S-H in Nc1ccc(S)[nH]1 67.1